Calculated positions (nm), relaxed molecules. Atoms in the order of the SMILES, hydrogens last

atom,x (nm),y (nm),z (nm)
O1,0.2295,-0.0722,0.0452
C2,0.0918,-0.0805,0.0426
Br3,0.0333,-0.2705,0.0459
C4,0.0447,-0.0218,-0.0855
C5,-0.0581,0.0614,-0.1000
C6,-0.1445,0.1086,0.0128
F7,-0.1936,0.0074,0.0855
F8,-0.2483,0.1784,-0.0337
F9,-0.0779,0.1882,0.0980
H10,0.2613,-0.1090,0.1281
H11,0.0444,-0.0386,0.1307
H12,0.1025,-0.0513,-0.1721
H13,-0.0851,0.0999,-0.1972

Bonds of each atom but hydrogen, with their lengths:
O1: C2 0.1380, H10 0.0961
C2: O1 0.1380, Br3 0.1988, C4 0.1486, H11 0.1085
Br3: C2 0.1988
C4: C2 0.1486, C5 0.1330, H12 0.1082
C5: C4 0.1330, C6 0.1497, H13 0.1080
C6: C5 0.1497, F7 0.1339, F8 0.1334, F9 0.1343
F7: C6 0.1339
F8: C6 0.1334
F9: C6 0.1343

Double bond: C4=C5

SMILES: O[C@H](Br)/C=C\C(F)(F)F

---

atom,x (nm),y (nm),z (nm)
O1,-0.0071,-0.0999,0.1699
P2,-0.0099,0.0435,0.1422
O3,-0.1490,0.1120,0.1215
O4,0.0484,0.1379,0.2529
O5,0.0743,0.0804,0.0119
C6,0.1003,-0.0203,-0.0826
F7,0.2028,0.0248,-0.1597
C8,-0.0200,-0.0429,-0.1722
O9,-0.1366,-0.0698,-0.0961
H10,-0.1907,0.0736,0.0428
H11,0.1114,0.0921,0.3090
H12,0.1324,-0.1109,-0.0314
H13,-0.0388,0.0485,-0.2281
H14,0.0020,-0.1238,-0.2420
H15,-0.1197,-0.1451,-0.0384

Bonds of each atom but hydrogen, with their lengths:
O1: P2 0.1461
P2: O1 0.1461, O3 0.1564, O4 0.1567, O5 0.1595
O3: P2 0.1564, H10 0.0970
O4: P2 0.1567, H11 0.0960
O5: P2 0.1595, C6 0.1405
C6: O5 0.1405, F7 0.1360, C8 0.1517, H12 0.1089
F7: C6 0.1360
C8: C6 0.1517, O9 0.1418, H13 0.1088, H14 0.1091
O9: C8 0.1418, H15 0.0964

Double bond: O1=P2

SMILES: O=P(O)(O)O[C@H](F)CO

---

atom,x (nm),y (nm),z (nm)
C1,-0.3300,0.2533,0.0313
O2,-0.2201,0.2524,-0.0578
C3,-0.1416,0.1416,-0.0572
C4,-0.1621,0.0310,0.0245
C5,-0.0743,-0.0773,0.0167
C6,0.0328,-0.0771,-0.0714
C7,0.1306,-0.1920,-0.0778
C8,0.2646,-0.1494,-0.0222
O9,0.3660,-0.1474,-0.0876
C10,0.2677,-0.0986,0.1225
C11,0.1841,-0.1766,0.2131
N12,0.1170,-0.2406,0.2821
C13,0.0519,0.0351,-0.1530
C14,-0.0339,0.1432,-0.1463
H15,-0.3789,0.3492,0.0172
H16,-0.4000,0.1729,0.0082
H17,-0.2970,0.2443,0.1349
H18,-0.2445,0.0271,0.0939
H19,-0.0903,-0.1625,0.0815
H20,0.1472,-0.2250,-0.1802
H21,0.0931,-0.2759,-0.0192
H22,0.3710,-0.0987,0.1565
H23,0.2314,0.0044,0.1220
H24,0.1350,0.0371,-0.2223
H25,-0.0201,0.2298,-0.2094

Bonds of each atom but hydrogen, with their lengths:
C1: O2 0.1415, H15 0.1086, H16 0.1091, H17 0.1091
O2: C1 0.1415, C3 0.1358
C3: O2 0.1358, C4 0.1390, C14 0.1398
C4: C3 0.1390, C5 0.1396, H18 0.1078
C5: C4 0.1396, C6 0.1387, H19 0.1082
C6: C5 0.1387, C7 0.1510, C13 0.1400
C7: C6 0.1510, C8 0.1512, H20 0.1089, H21 0.1090
C8: C7 0.1512, O9 0.1207, C10 0.1534
O9: C8 0.1207
C10: C8 0.1534, C11 0.1459, H22 0.1088, H23 0.1092
C11: C10 0.1459, N12 0.1156
N12: C11 0.1156
C13: C6 0.1400, C14 0.1382, H24 0.1082
C14: C3 0.1398, C13 0.1382, H25 0.1080

Double bond: C8=O9
Triple bond: C11#N12
Aromatic bonds: C3:C4, C3:C14, C4:C5, C5:C6, C6:C13, C13:C14

SMILES: COc1ccc(CC(=O)CC#N)cc1

---

atom,x (nm),y (nm),z (nm)
C1,0.0232,-0.2569,0.0710
C2,0.0745,-0.1216,0.0233
C3,0.0994,-0.1208,-0.1270
C4,-0.0237,-0.0138,0.0603
N5,-0.0194,0.0361,0.1987
C6,0.0202,0.1239,0.0890
S7,-0.0940,0.2582,0.0527
C8,-0.0666,0.2589,-0.1246
O9,-0.2292,0.2011,0.0761
H10,0.0068,-0.2559,0.1786
H11,0.0944,-0.3360,0.0476
H12,-0.0713,-0.2813,0.0221
H13,0.1680,-0.0993,0.0755
H14,0.1382,-0.0245,-0.1603
H15,0.0068,-0.1405,-0.1814
H16,0.1713,-0.1978,-0.1548
H17,-0.1232,-0.0229,0.0175
H18,-0.1143,0.0611,0.2259
H19,0.1246,0.1527,0.0853
H20,0.0383,0.2807,-0.1444
H21,-0.0947,0.1616,-0.1642
H22,-0.1293,0.3371,-0.1668

Bonds of each atom but hydrogen, with their lengths:
C1: C2 0.1524, H10 0.1088, H11 0.1090, H12 0.1092
C2: C1 0.1524, C3 0.1524, C4 0.1504, H13 0.1094
C3: C2 0.1524, H14 0.1090, H15 0.1092, H16 0.1090
C4: C2 0.1504, N5 0.1472, C6 0.1474, H17 0.1087
N5: C4 0.1472, C6 0.1460, H18 0.1018
C6: C4 0.1474, N5 0.1460, S7 0.1800, H19 0.1084
S7: C6 0.1800, C8 0.1794, O9 0.1486
C8: S7 0.1794, H20 0.1090, H21 0.1087, H22 0.1088
O9: S7 0.1486

Double bond: S7=O9

SMILES: CC(C)[C@H]1N[C@@H]1[S@@](C)=O